## Calculated enthalpies of isomers (isolated molecules, 298.15 K)

### C6H10BrNO (±0.008 eV)

isomer	relative enthalpy (eV)
C/N=C(\CBr)CC(C)=O	0.000
C/N=C(/CBr)CC(C)=O	0.006

### C11H17N3O2 (±0.011 eV)

isomer	relative enthalpy (eV)
O=C[C@H]1CCC[C@@H](CCCc2cn[nH]n2)O1	0.000
O=C[C@H]1CCC[C@H](CCCc2cn[nH]n2)O1	0.117

### C10H17FN2O3 (±0.03 eV)

isomer	relative enthalpy (eV)
COC(=O)NC(=O)[C@H]1C[C@H](F)C[C@@H](CN)C1	0.000
CC(C)O/N=C/[C@]1(C(N)=O)CC[C@@H](F)CO1	2.337

### C10H20O2S (±0.01 eV)

isomer	relative enthalpy (eV)
CC(C)(C)[C@H]1CC[C@@H](S(C)(=O)=O)C1	0.000
CC(C)(C)[C@H]1CC[C@H](S(C)(=O)=O)C1	0.005